Calculated electron affinities of radicals (gas phase, 298.15 K, machine-learned potential, ±0.5 kcal/mol):

radical,anion,electron affinity (kcal/mol)
[C]#Cc1ccc(C(F)(F)F)s1,[C-]#Cc1ccc(C(F)(F)F)s1,83.5
C=CO[C](C=C)C=O,C=CO[C-](C=C)C=O,46.4
C[Si](C)(C)[CH]S(=O)(=O)O,C[Si](C)(C)[CH-]S(=O)(=O)O,62.8
C[Si](C)(C)CS([O])(=O)=O,C[Si](C)(C)CS(=O)(=O)[O-],104.3
CS[N]C(=S)Nc1cccs1,CS[N-]C(=S)Nc1cccs1,63.8
CSNC(=S)[N]c1cccs1,CSNC(=S)[N-]c1cccs1,67.7
CSc1cccc([N]C(=O)C[N+](=O)[O-])c1,CSc1cccc([N-]C(=O)C[N+](=O)[O-])c1,77.8